# Calculated enthalpies of isomers of C15H21N7OS (isolated molecules, 298.15 K, ±1.4 kJ/mol)

isomer,enthalpy above the lowest of these (kJ/mol)
CC(=O)N[C@@H]1CC[C@H]([C@@H](Nc2cc(C)cnn2)Sc2nc[nH]n2)C1,12
CC(=O)N[C@@H]1CC[C@@H]([C@H](Nc2cc(C)cnn2)Sc2nc[nH]n2)C1,10
CC(=O)N[C@@H]1CC[C@@H]([C@@H](Nc2cc(C)cnn2)Sc2nc[nH]n2)C1,4
CC(=O)N[C@@H]1CC[C@H]([C@H](Nc2cc(C)cnn2)Sc2nc[nH]n2)C1,0